## Calculated bond lengths and angles (gas phase, atoms numbered as in the SMILES, hydrogens last)

### O=C(/C=C/C1CC1)OCO

| bond | length (Å) |
| --- | --- |
| O1=C2 | 1.213 |
| C2-C3 | 1.470 |
| C3=C4 | 1.337 |
| C4-C5 | 1.461 |
| C5-C6 | 1.513 |
| C6-C7 | 1.492 |
| C2-O8 | 1.345 |
| O8-C9 | 1.438 |
| C9-O10 | 1.380 |
| C7-C5 | 1.513 |
| C3-H11 | 1.080 |
| C4-H12 | 1.086 |
| C5-H13 | 1.080 |
| C6-H14 | 1.079 |
| C6-H15 | 1.078 |
| C7-H16 | 1.078 |
| C7-H17 | 1.079 |
| C9-H18 | 1.083 |
| C9-H19 | 1.089 |
| O10-H20 | 0.963 |

| angle | value (degrees) |
| --- | --- |
| O1-C2-C3 | 125.7 |
| O1-C2-O8 | 122.7 |
| C3-C2-O8 | 111.6 |
| C2-C3-C4 | 119.9 |
| C3-C4-C5 | 125.2 |
| C4-C5-C6 | 118.1 |
| C4-C5-C7 | 118.2 |
| C6-C5-C7 | 59.1 |
| C5-C6-C7 | 60.5 |
| C6-C7-C5 | 60.5 |
| C2-O8-C9 | 113.5 |
| O8-C9-O10 | 112.4 |

### N[C@](O)(Cc1ccco1)c1ccc(Cl)cc1

| bond | length (Å) |
| --- | --- |
| N1-C2 | 1.443 |
| C2-O3 | 1.424 |
| C2-C4 | 1.544 |
| C4-C5 | 1.484 |
| C5:C6 | 1.356 |
| C6:C7 | 1.434 |
| C7:C8 | 1.352 |
| C8:O9 | 1.364 |
| C2-C10 | 1.518 |
| C10:C11 | 1.393 |
| C11:C12 | 1.391 |
| C12:C13 | 1.387 |
| C13-Cl14 | 1.733 |
| C13:C15 | 1.388 |
| C15:C16 | 1.389 |
| O9:C5 | 1.372 |
| C16:C10 | 1.394 |
| N1-H17 | 1.013 |
| N1-H18 | 1.012 |
| O3-H19 | 0.962 |
| C4-H20 | 1.088 |
| C4-H21 | 1.090 |
| C6-H22 | 1.076 |
| C7-H23 | 1.075 |
| C8-H24 | 1.074 |
| C11-H25 | 1.079 |
| C12-H26 | 1.080 |
| C15-H27 | 1.080 |
| C16-H28 | 1.080 |

| angle | value (degrees) |
| --- | --- |
| N1-C2-O3 | 113.5 |
| N1-C2-C4 | 108.4 |
| N1-C2-C10 | 109.4 |
| O3-C2-C4 | 109.8 |
| O3-C2-C10 | 106.6 |
| C4-C2-C10 | 109.0 |
| C2-C4-C5 | 113.1 |
| C4-C5-C6 | 133.5 |
| C4-C5-O9 | 116.8 |
| C6-C5-O9 | 109.6 |
| C5-C6-C7 | 106.7 |
| C6-C7-C8 | 106.1 |
| C7-C8-O9 | 110.5 |
| C8-O9-C5 | 107.1 |

### CC(=O)OCSSCCl

| bond | length (Å) |
| --- | --- |
| C1-C2 | 1.496 |
| C2=O3 | 1.202 |
| C2-O4 | 1.356 |
| O4-C5 | 1.420 |
| C5-S6 | 1.810 |
| S6-S7 | 2.034 |
| S7-C8 | 1.793 |
| C8-Cl9 | 1.786 |
| C1-H10 | 1.087 |
| C1-H11 | 1.084 |
| C1-H12 | 1.088 |
| C5-H13 | 1.083 |
| C5-H14 | 1.088 |
| C8-H15 | 1.084 |
| C8-H16 | 1.087 |

| angle | value (degrees) |
| --- | --- |
| C1-C2-O3 | 126.2 |
| C1-C2-O4 | 110.9 |
| O3-C2-O4 | 122.9 |
| C2-O4-C5 | 114.6 |
| O4-C5-S6 | 113.0 |
| C5-S6-S7 | 102.3 |
| S6-S7-C8 | 102.1 |
| S7-C8-Cl9 | 114.5 |